# Calculated vibrations (isolated molecules, harmonic)

## C[C@@](N)(C#N)c1ccco1, C7H8N2O

Vibrational wavenumbers, cm⁻¹: 54, 103, 159, 183, 228, 262, 297, 348, 396, 435, 472, 584, 609, 630, 706, 754, 826, 835, 885, 898, 910, 947, 986, 1026, 1046, 1101, 1147, 1183, 1219, 1247, 1277, 1353, 1409, 1420, 1497, 1499, 1550, 1637, 1667, 2276, 3051, 3137, 3157, 3264, 3280, 3296, 3503, 3591
Zero-point energy: 3.864 eV
Entropy at 298.15 K (vibrations below 60 cm^-1 counted as 60): 396.7 J/(mol K)
Rotational constants (GHz): 2.343, 1.063, 0.924

## C#C/C=C\[C@@H]([SiH3])C=O, C6H8OSi

Vibrational wavenumbers, cm⁻¹: 47, 86, 108, 143, 157, 216, 246, 311, 344, 519, 549, 620, 624, 654, 660, 703, 752, 788, 915, 928, 959, 961, 965, 991, 1014, 1114, 1124, 1235, 1300, 1412, 1428, 1656, 1763, 2154, 2251, 2274, 2286, 2934, 3050, 3184, 3202, 3461
Zero-point energy: 3.105 eV
Entropy at 298.15 K (vibrations below 60 cm^-1 counted as 60): 407.1 J/(mol K)
Rotational constants (GHz): 2.493, 1.102, 0.890

## C[Si](C)(C)[C@@H]1CCCCNCC1, C10H23NSi

Vibrational wavenumbers, cm⁻¹: 35, 46, 98, 118, 129, 145, 155, 167, 184, 196, 203, 227, 242, 273, 280, 313, 353, 380, 415, 466, 491, 624, 675, 678, 695, 697, 720, 745, 760, 783, 812, 842, 858, 860, 867, 886, 902, 933, 1012, 1015, 1049, 1070, 1091, 1128, 1134, 1186, 1187, 1207, 1250, 1266, 1285, 1286, 1293, 1301, 1324, 1334, 1345, 1374, 1383, 1390, 1399, 1401, 1421, 1458, 1460, 1461, 1468, 1471, 1475, 1478, 1481, 1482, 1490, 1494, 1505, 1507, 2952, 2969, 2997, 3009, 3017, 3021, 3024, 3025, 3026, 3026, 3048, 3056, 3063, 3064, 3072, 3073, 3104, 3106, 3108, 3110, 3112, 3112, 3581
Zero-point energy: 8.635 eV
Entropy at 298.15 K (vibrations below 60 cm^-1 counted as 60): 518.0 J/(mol K)
Rotational constants (GHz): 1.384, 0.454, 0.398

## C=C/C=C(/CO)C(=O)c1ccco1, C10H10O3

Vibrational wavenumbers, cm⁻¹: 43, 65, 74, 105, 132, 163, 186, 213, 264, 293, 310, 375, 460, 512, 528, 573, 606, 635, 672, 751, 777, 781, 858, 898, 904, 907, 926, 942, 946, 993, 1020, 1032, 1041, 1074, 1111, 1149, 1198, 1214, 1247, 1261, 1314, 1329, 1368, 1393, 1435, 1446, 1464, 1507, 1514, 1603, 1636, 1683, 1695, 3003, 3102, 3137, 3148, 3187, 3246, 3263, 3273, 3290, 3754
Zero-point energy: 4.899 eV
Entropy at 298.15 K (vibrations below 60 cm^-1 counted as 60): 461.9 J/(mol K)
Rotational constants (GHz): 1.021, 0.632, 0.438